**Conformers (calculated, isolated molecules, atoms numbered as in the SMILES, hydrogens last, ±0.1 kcal/mol)**

C(=C/c1nnns1)/CCC[C@H]1CNC[C@@H]2CCCC[C@H]12

conformer,shape,relative energy (kcal/mol)
1,C1-C2-C3-N4 -20°; C2-C1-C8-C9 -103°; C1-C8-C9-C10 71°; C8-C9-C10-C11 76°; C9-C10-C11-C12 81°; C10 on C11 axial; C16 on C15 equatorial; C19 on C20 axial; C14 on C15 axial; C11 on C20 equatorial,0.00
2,C1-C2-C3-N4 -176°; C2-C1-C8-C9 -88°; C1-C8-C9-C10 -64°; C8-C9-C10-C11 176°; C9-C10-C11-C12 66°; C10 on C11 axial; C16 on C15 equatorial; C19 on C20 axial; C14 on C15 axial; C11 on C20 equatorial,2.05
3,C1-C2-C3-N4 -17°; C2-C1-C8-C9 91°; C1-C8-C9-C10 60°; C8-C9-C10-C11 173°; C9-C10-C11-C12 67°; C10 on C11 axial; C16 on C15 equatorial; C19 on C20 axial; C14 on C15 axial; C11 on C20 equatorial,2.13
4,C1-C2-C3-N4 12°; C2-C1-C8-C9 -89°; C1-C8-C9-C10 -62°; C8-C9-C10-C11 177°; C9-C10-C11-C12 64°; C10 on C11 axial; C16 on C15 equatorial; C19 on C20 axial; C14 on C15 axial; C11 on C20 equatorial,2.38
5,C1-C2-C3-N4 12°; C2-C1-C8-C9 -89°; C1-C8-C9-C10 176°; C8-C9-C10-C11 62°; C9-C10-C11-C12 135°; C10 on C11 axial; C16 on C15 equatorial; C19 on C20 axial; C14 on C15 axial; C11 on C20 equatorial,3.03

C(=C/c1nnns1)/CCC[C@H]1CNC[C@@H]2CCCC[C@@H]12

conformer,shape,relative energy (kcal/mol)
1,C1-C2-C3-N4 -21°; C2-C1-C8-C9 -119°; C1-C8-C9-C10 70°; C8-C9-C10-C11 76°; C9-C10-C11-C12 79°; C10 on C11 axial; C16 on C15 equatorial; C19 on C20 equatorial; C14 on C15 equatorial; C11 on C20 equatorial,0.00
2,C1-C2-C3-N4 16°; C2-C1-C8-C9 -118°; C1-C8-C9-C10 176°; C8-C9-C10-C11 -98°; C9-C10-C11-C12 50°,8.09
3,C1-C2-C3-N4 16°; C2-C1-C8-C9 -93°; C1-C8-C9-C10 179°; C8-C9-C10-C11 169°; C9-C10-C11-C12 53°,8.40
4,C1-C2-C3-N4 14°; C2-C1-C8-C9 -89°; C1-C8-C9-C10 -51°; C8-C9-C10-C11 -90°; C9-C10-C11-C12 49°,9.68

C#CCNC(=O)[C@H](CCl)Cc1ccccc1

conformer,shape,relative energy (kcal/mol)
1,C2-C3-N4-C5 -177°; C3-N4-C5-O6 11°; N4-C5-C7-C8 -136°; C5-C7-C8-Cl9 176°; C5-C7-C10-C11 -58°,0.00
2,C2-C3-N4-C5 -176°; C3-N4-C5-O6 11°; N4-C5-C7-C8 -134°; C5-C7-C8-Cl9 175°; C5-C7-C10-C11 -59°,0.00
3,C2-C3-N4-C5 177°; C3-N4-C5-O6 -7°; N4-C5-C7-C8 -118°; C5-C7-C8-Cl9 65°; C5-C7-C10-C11 -179°,1.14

O=Cc1cccc(C[C@H]2CCC[C@H]3CSCS[C@@H]3O2)n1

conformer,shape,relative energy (kcal/mol)
1,O1-C2-C3-C4 0°; C6-C7-C8-C9 -84°; C7-C8-C9-C10 -58°; C12 on C13 equatorial; O19 on C18 equatorial,0.00
2,O1-C2-C3-C4 1°; C6-C7-C8-C9 -124°; C7-C8-C9-C10 64°; C12 on C13 equatorial; O19 on C18 equatorial,0.44
3,O1-C2-C3-C4 0°; C6-C7-C8-C9 100°; C7-C8-C9-C10 174°; C12 on C13 equatorial; O19 on C18 equatorial,1.63
4,O1-C2-C3-C4 1°; C6-C7-C8-C9 -83°; C7-C8-C9-C10 -58°,2.28

O=Cc1cccc(C[C@H]2CCC[C@@H]3CSCS[C@H]3O2)n1

conformer,shape,relative energy (kcal/mol)
1,O1-C2-C3-C4 0°; C6-C7-C8-C9 -81°; C7-C8-C9-C10 -65°; C12 on C13 equatorial; O19 on C18 equatorial,0.00
2,O1-C2-C3-C4 1°; C6-C7-C8-C9 -119°; C7-C8-C9-C10 60°; C12 on C13 equatorial; O19 on C18 equatorial,0.24
3,O1-C2-C3-C4 0°; C6-C7-C8-C9 -129°; C7-C8-C9-C10 61°; C12 on C13 equatorial; O19 on C18 equatorial,0.30
4,O1-C2-C3-C4 1°; C6-C7-C8-C9 -120°; C7-C8-C9-C10 57°; C12 on C13 equatorial; O19 on C18 equatorial,0.31
5,O1-C2-C3-C4 -2°; C6-C7-C8-C9 84°; C7-C8-C9-C10 64°; C12 on C13 equatorial; O19 on C18 equatorial,0.70

O=Cc1cccc(C[C@H]2CCC[C@@H]3CSCS[C@@H]3O2)n1

conformer,shape,relative energy (kcal/mol)
1,O1-C2-C3-C4 -1°; C6-C7-C8-C9 96°; C7-C8-C9-C10 166°; C12 on C13 equatorial; O19 on C18 axial,0.00
2,O1-C2-C3-C4 1°; C6-C7-C8-C9 -95°; C7-C8-C9-C10 -64°; C12 on C13 equatorial; O19 on C18 axial,0.97
3,O1-C2-C3-C4 1°; C6-C7-C8-C9 105°; C7-C8-C9-C10 177°; C12 on C13 axial; O19 on C18 equatorial,2.65
4,O1-C2-C3-C4 0°; C6-C7-C8-C9 122°; C7-C8-C9-C10 178°; C12 on C13 equatorial; O19 on C18 axial,3.93
5,O1-C2-C3-C4 178°; C6-C7-C8-C9 -100°; C7-C8-C9-C10 -68°; C12 on C13 equatorial; O19 on C18 axial,4.37